Geometry, calculated (gas phase, Å, at the energy minimum):

**FC(F)(F)[C@H]1C[C@H](Cl)CC[C@H]2CC[C@@H](Br)CCC[C@@H]2C1, C15H23BrClF3**

Rotational constants (GHz): 0.348, 0.145, 0.139

43
FC(F)(F)[C@H]1C[C@H](Cl)CC[C@H]2CC[C@@H](Br)CCC[C@@H]2C1 C15H23BrClF3
C -0.347 1.714 3.155
H -3.739 -0.000 -1.452
C -2.663 -0.167 -1.504
H -1.691 1.181 -0.115
Br -0.253 2.170 -4.150
H -1.400 -1.802 0.438
H -2.606 1.687 -2.579
F -1.613 2.074 2.905
C 1.405 -1.693 0.347
H 1.053 -1.988 1.333
C 0.151 -1.406 -1.841
H -2.545 -1.226 -1.730
C -0.697 -0.392 1.878
C 2.696 0.379 1.243
H -1.663 -0.185 2.338
C -0.647 0.893 -2.706
H -0.102 -0.793 -3.898
H 3.407 -1.610 1.083
H -2.482 0.280 -3.613
H 3.208 -0.810 -0.461
H -0.279 -1.221 2.447
F -0.343 1.090 4.344
H -2.865 0.125 0.605
F 0.348 2.848 3.306
H -0.757 -2.004 -1.905
C 1.692 0.540 2.388
H 1.230 -0.018 -3.064
C 2.733 -0.967 0.509
H 0.716 0.146 -0.491
H -0.301 1.423 -1.822
C 0.216 0.837 2.055
H 1.591 -2.629 -0.182
H 0.176 1.472 1.168
H 1.750 -0.361 3.005
C -2.058 0.149 -0.129
H 2.069 1.359 2.999
Cl 2.548 1.769 0.092
H 0.967 -2.095 -2.064
C 0.335 -0.871 -0.404
H 3.683 0.540 1.669
C 0.195 -0.345 -2.948
C -0.968 -0.794 0.414
C -2.150 0.699 -2.661

**FC(F)(F)[C@H]1C[C@H](Cl)CC[C@@H]2CC[C@H](Br)CCC[C@H]2C1, C15H23BrClF3**

Rotational constants (GHz): 0.460, 0.099, 0.088

43
FC(F)(F)[C@H]1C[C@H](Cl)CC[C@@H]2CC[C@H](Br)CCC[C@H]2C1 C15H23BrClF3
H -2.140 -0.212 -2.654
C 0.423 -0.271 0.354
F -2.052 -2.788 2.997
H -3.876 -1.135 -1.295
C -1.677 0.723 -0.734
H -2.303 0.622 0.151
H -1.200 -0.251 1.812
C 2.143 2.862 0.009
H 1.498 2.769 0.879
H 4.010 2.092 -0.695
H 1.612 0.761 1.846
F -2.015 -4.342 1.504
C -0.224 0.966 -0.306
C -1.315 -2.181 0.831
H 3.843 -0.100 0.539
C 1.327 2.808 -1.269
H 1.982 3.025 -2.116
C -2.865 -1.498 -1.121
H -3.151 -1.063 0.956
H 0.108 -1.331 2.184
C 1.765 0.018 1.056
Cl -2.740 -2.993 -2.121
C -2.740 -1.872 0.352
H -0.265 1.752 0.456
Br 2.846 4.690 0.188
H -2.034 1.621 -1.242
H -0.760 -2.667 0.024
H -0.082 1.654 -2.352
C 2.955 0.412 0.166
C 0.593 1.484 -1.511
H 3.845 2.154 1.045
C 3.314 1.904 0.125
H 2.037 -0.904 1.572
H 0.592 3.613 -1.227
F -0.174 -3.614 2.333
H 1.289 0.720 -1.851
C -1.844 -0.502 -1.647
H -3.383 -2.734 0.515
H -0.894 -1.024 -1.758
C -1.391 -3.234 1.918
C -0.512 -0.971 1.364
H 2.803 0.024 -0.840
H 0.653 -0.990 -0.440

**FC(F)(F)[C@H]1C[C@H]2CC[C@H]3CCCCC[C@H]3[C@H]2C1, C15H23F3**

Rotational constants (GHz): 0.746, 0.249, 0.232

41
FC(F)(F)[C@H]1C[C@H]2CC[C@H]3CCCCC[C@H]3[C@H]2C1 C15H23F3
C -1.590 -1.146 1.277
H -1.653 -0.986 2.358
H 2.533 -2.021 1.752
H -3.251 0.162 0.828
H -2.162 -2.050 1.058
H -1.603 1.476 2.057
H 0.252 -1.251 -1.259
C 2.829 -1.552 0.809
C -1.909 2.559 0.190
C 2.144 -0.193 0.642
C 0.094 1.544 -0.832
C 2.581 -2.498 -0.367
F -2.267 1.689 -2.580
C -1.533 2.781 -2.313
H 3.272 -3.342 -0.298
H -1.905 3.452 0.812
H 1.088 1.811 -1.183
H 3.906 -1.388 0.878
C -0.885 2.720 -0.960
H -2.924 2.435 -0.186
H 0.255 -2.117 1.606
C -2.193 0.059 0.576
H 2.844 -1.962 -1.284
H 2.176 0.060 -0.421
H 1.114 -3.625 -1.435
F -2.354 3.836 -2.426
C -0.124 -1.373 0.898
H 0.562 2.028 1.181
H -2.147 -0.073 -0.509
H -0.256 0.706 -1.433
H -0.882 -2.491 -0.780
H 2.726 0.581 1.149
C 0.701 -0.098 1.148
C 0.046 1.208 0.665
H 0.748 -0.005 2.241
H -0.348 3.662 -0.854
H 0.973 -3.760 0.304
C 0.053 -2.003 -0.493
C 1.166 -3.051 -0.507
C -1.452 1.328 0.985
F -0.624 2.886 -3.294

**FC(F)(F)[C@H]1C[C@H]2CC[C@H]3CCCCC[C@@H]3[C@@H]2C1, C15H23F3**

Rotational constants (GHz): 0.932, 0.212, 0.188

41
FC(F)(F)[C@H]1C[C@H]2CC[C@H]3CCCCC[C@@H]3[C@@H]2C1 C15H23F3
H 2.625 -0.441 -1.900
H -0.087 -4.588 1.031
H -1.520 -1.381 0.493
F -2.633 4.242 1.357
H 0.594 1.806 0.461
H 0.475 -1.512 -1.091
H 2.511 0.663 -0.548
H -1.150 -3.008 2.343
H 1.045 -0.130 1.530
H -1.630 2.526 -2.421
F -2.096 4.987 -0.593
H 0.767 0.473 -3.012
F -0.565 4.299 0.759
C -0.169 1.056 0.222
C 0.346 -0.320 0.707
C -0.369 1.117 -1.291
H -2.247 0.783 0.763
H -1.438 1.960 1.782
H 0.499 -2.458 2.513
C -0.758 -1.217 1.264
H -3.000 2.554 -0.491
H -0.295 3.246 -1.536
C 0.102 -3.567 0.695
C 1.916 0.047 -1.229
H 2.451 -1.720 1.159
C -1.943 2.660 -0.248
H -1.253 -0.686 2.079
C -1.057 2.465 -1.498
H -1.067 0.317 -1.566
C -0.312 -2.582 1.789
H -0.552 -3.412 -0.167
H 3.037 -2.088 -0.439
C -1.502 1.577 0.764
C -1.808 4.046 0.319
C 1.171 -1.006 -0.410
C 1.566 -3.473 0.259
H 2.185 -4.044 0.955
H 1.668 -3.964 -0.711
C 0.951 0.926 -2.037
C 2.131 -2.053 0.169
H 1.410 1.900 -2.225